Computed conformers (gas phase, atoms numbered as in the SMILES, hydrogens last, from a machine-learned potential, ±0.4 kJ/mol)

CN(/C=C/C(N)=O)CC1CCC1

conformer: shape | ΔE (kJ/mol)
1: C1-N2-C3-C4 6°; C3-C4-C5-N6 180°; C4-C5-N6-H18 20°; C1-N2-C8-C9 70°; N2-C8-C9-C10 172° | 0.00
2: C1-N2-C3-C4 -6°; C3-C4-C5-N6 179°; C4-C5-N6-H18 17°; C1-N2-C8-C9 -75°; N2-C8-C9-C10 72° | 1.66
3: C1-N2-C3-C4 1°; C3-C4-C5-N6 179°; C4-C5-N6-H18 169°; C1-N2-C8-C9 -87°; N2-C8-C9-C10 -56° | 3.67
4: C1-N2-C3-C4 167°; C3-C4-C5-N6 179°; C4-C5-N6-H18 20°; C1-N2-C8-C9 -84°; N2-C8-C9-C10 75° | 3.83
5: C1-N2-C3-C4 3°; C3-C4-C5-N6 178°; C4-C5-N6-H18 170°; C1-N2-C8-C9 87°; N2-C8-C9-C10 -75° | 6.56

CN(/C=C/C(N)=O)CF

1: C1-N2-C3-C4 7°; C3-C4-C5-N6 179°; C4-C5-N6-H15 -15°; C1-N2-C8-F9 71° | 0.00
2: C1-N2-C3-C4 -154°; C3-C4-C5-N6 -178°; C4-C5-N6-H15 15°; C1-N2-C8-F9 79° | 6.84
3: C1-N2-C3-C4 9°; C3-C4-C5-N6 22°; C4-C5-N6-H15 172°; C1-N2-C8-F9 73° | 9.69

CN(/C=C\C(N)=O)CF

1: C1-N2-C3-C4 22°; C3-C4-C5-N6 -160°; C4-C5-N6-H15 22°; C1-N2-C8-F9 72° | 0.00
2: C1-N2-C3-C4 -153°; C3-C4-C5-N6 10°; C4-C5-N6-H15 13°; C1-N2-C8-F9 -61° | 8.99
3: C1-N2-C3-C4 70°; C3-C4-C5-N6 14°; C4-C5-N6-H15 9°; C1-N2-C8-F9 63° | 9.21
4: C1-N2-C3-C4 159°; C3-C4-C5-N6 -53°; C4-C5-N6-H15 177°; C1-N2-C8-F9 -71° | 12.22

CN(/C=C/C(N)=O)C[SiH3]

1: C1-N2-C3-C4 -176°; C3-C4-C5-N6 180°; C4-C5-N6-H15 19°; C1-N2-C8-Si9 90° | 0.00
2: C1-N2-C3-C4 5°; C3-C4-C5-N6 178°; C4-C5-N6-H15 17°; C1-N2-C8-Si9 70° | 1.78
3: C1-N2-C3-C4 -165°; C3-C4-C5-N6 17°; C4-C5-N6-H15 35°; C1-N2-C8-Si9 81° | 11.22
4: C1-N2-C3-C4 4°; C3-C4-C5-N6 -17°; C4-C5-N6-H15 -171°; C1-N2-C8-Si9 70° | 11.85
5: C1-N2-C3-C4 168°; C3-C4-C5-N6 -18°; C4-C5-N6-H15 -35°; C1-N2-C8-Si9 106° | 12.08

CN(/C=C\C(N)=O)C[SiH3]

1: C1-N2-C3-C4 -176°; C3-C4-C5-N6 164°; C4-C5-N6-H15 -173°; C1-N2-C8-Si9 93° | 0.00
2: C1-N2-C3-C4 -16°; C3-C4-C5-N6 168°; C4-C5-N6-H15 -174°; C1-N2-C8-Si9 78° | 3.92
3: C1-N2-C3-C4 -19°; C3-C4-C5-N6 168°; C4-C5-N6-H15 -24°; C1-N2-C8-Si9 -83° | 6.54
4: C1-N2-C3-C4 -159°; C3-C4-C5-N6 -164°; C4-C5-N6-H15 175°; C1-N2-C8-Si9 -39° | 8.50

CN(/C=C/C(N)=O)Cc1ccc(N)cc1

1: C1-N2-C3-C4 6°; C3-C4-C5-N6 179°; C4-C5-N6-H21 18°; C1-N2-C8-C9 61°; N2-C8-C9-C10 62° | 0.00
2: C1-N2-C3-C4 6°; C3-C4-C5-N6 180°; C4-C5-N6-H21 -17°; C1-N2-C8-C9 61°; N2-C8-C9-C10 54° | 0.13
3: C1-N2-C3-C4 -169°; C3-C4-C5-N6 -179°; C4-C5-N6-H21 -20°; C1-N2-C8-C9 69°; N2-C8-C9-C10 -129° | 4.50
4: C1-N2-C3-C4 -167°; C3-C4-C5-N6 -179°; C4-C5-N6-H21 169°; C1-N2-C8-C9 77°; N2-C8-C9-C10 26° | 4.69
5: C1-N2-C3-C4 174°; C3-C4-C5-N6 -180°; C4-C5-N6-H21 19°; C1-N2-C8-C9 116°; N2-C8-C9-C10 -20° | 6.84